Calculated enthalpies of isomers of C9H16O3S (gas phase, 298.15 K, ±1 kJ/mol):

| isomer | enthalpy above the lowest of these (kJ/mol) |
| --- | --- |
| CC[C@H]1CCC(=O)[C@@H](S(C)(=O)=O)C1 | 0.0 |
| CC[C@H]1CCC(=O)[C@H](S(C)(=O)=O)C1 | 4.5 |